Calculated geometry and vibrations (gas phase, Å, at the energy minimum):

O=S(=O)(N[C@@H]1CC[C@@H](CCc2cncnn2)C1)c1nn[nH]n1, C11H16N8O2S:

38
O=S(=O)(N[C@@H]1CC[C@@H](CCc2cncnn2)C1)c1nn[nH]n1 C11H16N8O2S
C -2.828 2.167 -0.430
N 5.110 -2.198 1.944
H 1.350 2.071 -0.428
H -1.372 0.833 1.883
H -0.947 0.086 -0.347
N 5.025 -2.156 -0.284
H -0.916 3.111 -0.692
H -1.302 1.938 -1.940
H -3.349 2.945 -0.989
C 0.937 1.062 -0.513
H 1.436 1.282 2.421
N 3.846 -2.123 1.613
C -3.514 0.855 -0.650
H -5.073 -2.452 -1.098
H -2.901 2.410 0.629
O 1.841 -3.409 -0.719
C -3.964 0.453 -1.916
H 6.777 -2.273 0.769
N -4.528 -0.724 -2.105
C 0.821 0.588 1.851
H -0.471 2.323 1.630
C -1.357 2.125 -0.864
H 1.135 0.690 -1.515
N 5.772 -2.220 0.803
S 2.307 -2.068 -0.666
C -0.496 1.256 1.395
N 1.301 -1.239 0.280
O 2.578 -1.306 -1.833
C 3.819 -2.101 0.261
H 2.643 0.343 0.658
C -0.540 1.077 -0.128
H -3.865 1.107 -2.774
H 1.008 -1.796 1.071
C 1.566 0.186 0.565
H 0.653 -0.275 2.494
N -3.657 0.051 0.399
C -4.622 -1.475 -0.998
N -4.226 -1.145 0.223

Harmonic vibrations (cm^-1): 12, 16, 22, 31, 42, 45, 73, 86, 136, 146, 152, 173, 207, 240, 292, 324, 341, 355, 363, 382, 389, 414, 434, 486, 519, 532, 559, 597, 621, 625, 645, 663, 736, 746, 763, 777, 785, 810, 842, 880, 904, 922, 938, 939, 960, 979, 998, 1001, 1027, 1028, 1041, 1053, 1059, 1082, 1098, 1109, 1128, 1136, 1155, 1171, 1187, 1204, 1210, 1222, 1233, 1242, 1251, 1268, 1294, 1301, 1306, 1320, 1324, 1336, 1352, 1371, 1379, 1392, 1404, 1415, 1418, 1421, 1447, 1456, 1486, 1490, 1494, 1497, 1507, 1520, 1559, 1614, 3019, 3025, 3031, 3042, 3051, 3053, 3065, 3067, 3104, 3113, 3119, 3131, 3164, 3211, 3568, 3648
Zero-point energy: 785.5 kJ/mol
Entropy at 298.15 K (vibrations below 60 cm^-1 counted as 60): 610.3 J/(mol K)
Rotational constants (GHz): 0.575, 0.122, 0.114

O=S(=O)(N[C@@H]1CC[C@H](CCc2cncnn2)C1)c1nn[nH]n1, C11H16N8O2S:

38
O=S(=O)(N[C@@H]1CC[C@H](CCc2cncnn2)C1)c1nn[nH]n1 C11H16N8O2S
C -1.037 2.867 -0.700
N -1.543 3.420 -1.792
C 2.088 -0.867 0.662
H 0.123 0.033 -0.596
O -3.329 2.301 0.271
N 1.833 1.091 1.838
O -1.631 3.411 1.723
S -1.996 2.455 0.738
H -0.683 -1.325 1.953
H 0.795 -3.550 -1.061
H -1.264 -0.066 -1.653
N 0.303 2.683 -0.776
C -1.596 -1.427 1.367
H -1.021 -3.464 0.794
H 1.102 -2.619 1.304
C -0.831 -0.470 -0.737
N -0.449 3.561 -2.518
N -1.453 1.027 1.220
N 1.507 -0.190 1.645
N 3.423 1.007 0.068
H 2.959 2.675 1.213
C 2.745 1.630 1.044
C -0.657 -2.005 -0.820
C -1.475 -2.570 0.364
C 1.644 -2.279 0.422
C 0.801 -2.479 -0.849
N 0.662 3.131 -1.949
H -1.095 -2.365 -1.752
C 3.079 -0.252 -0.118
H -2.781 -0.110 0.147
H 1.310 -2.003 -1.692
H 3.596 -0.803 -0.896
H 2.534 -2.904 0.332
H -2.469 -2.854 0.014
H -0.456 3.966 -3.440
H -0.561 1.075 1.703
H -2.433 -1.536 2.053
C -1.746 -0.197 0.475

Harmonic vibrations (cm^-1): 20, 32, 42, 47, 60, 77, 88, 125, 148, 165, 175, 204, 228, 265, 279, 310, 338, 347, 365, 379, 385, 435, 447, 475, 520, 552, 575, 602, 617, 627, 644, 651, 672, 733, 757, 767, 784, 816, 836, 887, 894, 908, 933, 946, 958, 992, 1002, 1010, 1026, 1035, 1042, 1056, 1067, 1086, 1097, 1125, 1128, 1147, 1151, 1169, 1185, 1200, 1212, 1229, 1230, 1244, 1251, 1277, 1291, 1295, 1313, 1318, 1335, 1347, 1361, 1369, 1378, 1388, 1402, 1418, 1419, 1424, 1445, 1478, 1486, 1488, 1500, 1504, 1505, 1518, 1564, 1613, 3017, 3042, 3045, 3053, 3064, 3067, 3069, 3087, 3091, 3108, 3121, 3127, 3160, 3221, 3519, 3647
Zero-point energy: 787.6 kJ/mol
Entropy at 298.15 K (vibrations below 60 cm^-1 counted as 60): 595.4 J/(mol K)
Rotational constants (GHz): 0.368, 0.247, 0.199

O=S(=O)(N[C@@H]1CC[C@@H](CO)[C@@H](CO)C1)c1ccccn1, C13H20N2O4S:

40
O=S(=O)(N[C@@H]1CC[C@@H](CO)[C@@H](CO)C1)c1ccccn1 C13H20N2O4S
C 0.969 -1.570 -1.380
H 0.743 0.242 2.115
H 0.160 -3.451 0.348
H 1.913 -4.349 -1.254
H 1.548 -0.752 -1.824
C 1.257 -3.450 0.349
C 0.679 -2.593 -2.469
H -1.190 0.343 0.557
S -0.380 2.454 -0.947
C -1.380 3.046 0.409
C 1.953 -1.062 0.870
H 0.199 -2.101 -3.317
H 2.511 -1.470 1.714
C 0.608 -0.524 1.348
C -2.685 3.454 0.177
O 1.832 -3.314 -2.899
C -2.772 4.028 2.497
C -0.201 0.050 0.192
H 0.024 -1.328 1.801
N -0.763 3.087 1.587
O -1.284 1.903 -1.905
H -4.413 4.304 1.133
H 1.176 1.635 0.327
H -3.288 4.415 3.363
H 1.574 -3.559 1.388
H -0.007 -3.355 -2.096
C -0.365 -0.986 -0.913
H -0.953 3.599 3.568
H 2.475 -2.688 -3.239
H -0.890 -0.535 -1.754
H -3.113 3.366 -0.809
N 0.503 1.245 -0.322
O 0.525 3.497 -1.292
C -3.394 3.965 1.258
C 1.802 -2.135 -0.213
H 2.804 -2.366 -0.583
H 2.552 -0.241 0.467
H -1.002 -1.786 -0.526
O 1.740 -4.592 -0.336
C -1.463 3.574 2.614

Harmonic vibrations (cm^-1): 19, 29, 36, 66, 72, 118, 140, 143, 153, 177, 191, 202, 241, 286, 298, 303, 326, 338, 360, 375, 383, 406, 434, 473, 497, 508, 534, 542, 555, 581, 602, 622, 650, 709, 754, 756, 777, 788, 860, 867, 900, 919, 923, 950, 974, 984, 988, 1009, 1020, 1022, 1041, 1057, 1063, 1068, 1084, 1109, 1110, 1114, 1144, 1157, 1163, 1166, 1187, 1210, 1219, 1245, 1256, 1276, 1280, 1306, 1316, 1317, 1331, 1358, 1369, 1376, 1384, 1391, 1393, 1407, 1415, 1421, 1431, 1454, 1463, 1466, 1488, 1492, 1496, 1504, 1518, 1533, 1616, 1628, 2989, 3009, 3018, 3029, 3033, 3035, 3040, 3044, 3058, 3077, 3084, 3092, 3100, 3184, 3199, 3216, 3224, 3548, 3738, 3841
Zero-point energy: 880.7 kJ/mol
Entropy at 298.15 K (vibrations below 60 cm^-1 counted as 60): 586.3 J/(mol K)
Rotational constants (GHz): 0.699, 0.159, 0.145